# Isomers (calculated, gas phase, 298.15 K)

## C13H19N5O3S (±0.3 kcal/mol)

isomer: relative enthalpy (kcal/mol)
- O=CN1CS[C@@H](C(=O)Nc2ccn[nH]2)[C@@H]1O[C@H]1CCCNC1: 2.2
- O=CN1CS[C@@H](C(=O)Nc2ccn[nH]2)[C@@H]1O[C@@H]1CCCNC1: 3.9
- O=CN1CS[C@@H](C(=O)Nc2ccn[nH]2)[C@H]1O[C@H]1CCCNC1: 2.9
- O=CN1CS[C@@H](C(=O)Nc2ccn[nH]2)[C@H]1O[C@@H]1CCCNC1: 0.0

## C9H16O (±0.2 kcal/mol)

- CC(=O)/C=C/CC(C)(C)C: 0.0
- CC(=O)/C=C\CC(C)(C)C: 2.3

## C9H15BrO (±0.2 kcal/mol)

- C=C[C@@H](OC/C=C\Br)C(C)C: 0.0
- C=C[C@@H](OC/C=C/Br)C(C)C: 0.2

## C7H11FO (±0.4 kcal/mol)

- CO/C=C(\CF)C1CC1: 22.0
- COC[C@@H]1CCC=C1F: 0.0

## C9H20N4O3S (±0.7 kcal/mol)

- CC[C@@]1(C(=O)NN)NCCCC[C@@H]1S(N)(=O)=O: 0.0
- CN[C@@]1([N+](=O)[O-])CN[C@@H](CO)S[C@H]1CN(C)C: 69.9
- CO[C@@]12NCCCN[C@@H]1CNC[C@H]2S(N)(=O)=O: 10.7
- CC[C@@]1(NN)CC[C@H](/C=N/O)[C@@H](S(N)(=O)=O)C1: 39.1

## C9H7N5O2 (±0.3 kcal/mol)

- O=[N+]([O-])c1cnc(/C=C\c2ccncn2)[nH]1: 0.0
- O=[N+]([O-])c1cnc(/C=C/c2ccncn2)[nH]1: 2.8